Bond lengths and angles of C[C@H]1CCC[C@H]1S(=O)(=O)CCOc1cncnn1 (computed, gas phase, atoms numbered as in the SMILES, hydrogens last):

bond	length (Å)
C1-C2	1.520
C2-C3	1.538
C3-C4	1.544
C4-C5	1.537
C5-C6	1.533
C6-S7	1.794
S7=O8	1.436
S7=O9	1.439
S7-C10	1.780
C10-C11	1.520
C11-O12	1.437
O12-C13	1.337
C13:C14	1.412
C14:N15	1.309
N15:C16	1.352
C16:N17	1.316
N17:N18	1.347
C6-C2	1.540
N18:C13	1.314
C1-H19	1.090
C1-H20	1.091
C1-H21	1.089
C2-H22	1.095
C3-H23	1.088
C3-H24	1.089
C4-H25	1.088
C4-H26	1.088
C5-H27	1.087
C5-H28	1.091
C6-H29	1.092
C10-H30	1.087
C10-H31	1.089
C11-H32	1.084
C11-H33	1.087
C14-H34	1.082
C16-H35	1.079

angle	value (degrees)
C1-C2-C3	114.1
C1-C2-C6	118.8
C3-C2-C6	104.4
C2-C3-C4	106.3
C3-C4-C5	105.8
C4-C5-C6	104.6
C5-C6-S7	109.0
C5-C6-C2	102.4
S7-C6-C2	115.7
C6-S7-O8	110.0
C6-S7-O9	108.1
C6-S7-C10	104.3
O8-S7-O9	119.4
O8-S7-C10	107.9